Dissociation curves (computed, isolated molecules, molecules kept rigid in the shapes that they have in contact, zero with the same shapes far apart, machine-learned potential, ±0.4 kJ/mol)

**c1cc[nH+]cc1 and O=S=O, H···O**

distance (Å)  energy (kJ/mol)
1.48          -24.6
1.68          -46.1
1.88          -50.7
2.08          -48.2
2.28          -43.3
2.58          -35.7
2.88          -29.2
3.38          -21.6
3.88          -16.7
4.88          -10.9
5.88          -7.8
7.88          -4.8

**C#C and Fc1ccccc1, C···C**

distance (Å)  energy (kJ/mol)
3.30          -4.9
3.50          -9.0
3.70          -9.9
3.90          -9.4
4.10          -8.3
4.40          -6.5
4.70          -4.8
5.20          -2.9
5.70          -1.8
6.70          -0.7
7.70          -0.3
9.70          0.0

**[C-]#[N+]COC and C1CO1, C···O**

distance (Å)  energy (kJ/mol)
2.82          -12.1
3.02          -21.4
3.22          -23.5
3.42          -22.2
3.62          -19.8
3.92          -15.8
4.22          -12.3
4.72          -8.1
5.22          -5.6
6.22          -2.9
7.22          -1.7
9.22          -0.7

**[C-]#[N+]CC(N)=O and CN(C)C, H···N**

distance (Å)  energy (kJ/mol)
1.49          -18.1
1.69          -41.0
1.89          -46.2
2.09          -43.4
2.29          -37.7
2.59          -28.4
2.89          -20.7
3.39          -12.0
3.89          -7.1
4.89          -2.9
5.89          -1.3
7.89          -0.4

**CBS(C)(=O)=O and Fc1ccccc1, B···F**

distance (Å)  energy (kJ/mol)
1.95          -14.2
2.15          -28.1
2.35          -31.3
2.55          -29.5
2.75          -25.7
3.05          -19.5
3.35          -14.4
3.85          -8.6
4.35          -5.3
5.35          -2.3
6.35          -1.2
8.35          -0.4

**BrCCCBr and C1CCOC1, Br···C**

distance (Å)  energy (kJ/mol)
3.53          -12.5
3.73          -19.7
3.93          -21.3
4.13          -20.3
4.33          -18.2
4.63          -14.5
4.93          -11.3
5.43          -7.3
5.93          -4.9
6.93          -2.3
7.93          -1.3
9.93          -0.5